Distorted molecules, computed positions (Å) and forces (kJ/mol/Å, ±0.9). Atoms in the order of the SMILES, hydrogens last

CC(=O)NCCO[N+](=O)[O-]

Energy above the relaxed shape: 493.5 kJ/mol

atom x y z Fx Fy Fz
C1 -2.216 1.134 1.948 -387.5 -958.5 -346.5
C2 -1.551 0.300 0.590 -386.3 43.9 91.6
O3 -2.238 -0.625 0.038 302.7 271.9 105.1
N4 -0.378 0.893 0.249 -600.6 -1107.9 -1083.2
C5 0.183 0.227 -1.228 -269.1 99.0 700.0
C6 0.783 -0.992 -0.865 -407.6 -602.5 -114.5
O7 1.817 -1.124 0.027 -105.0 37.3 72.0
N8 2.964 -0.711 -0.506 386.9 53.7 95.8
O9 3.882 -0.753 0.292 -46.0 -8.4 -17.0
O10 3.053 -0.348 -1.647 -86.8 6.2 -68.4
H11 -3.139 1.562 1.716 -81.1 116.2 -39.5
H12 -2.441 0.097 2.501 43.8 256.6 -36.9
H13 -1.411 1.532 2.203 571.4 426.8 320.1
H14 -0.025 1.448 0.775 557.1 831.1 734.5
H15 -0.652 0.383 -1.783 -234.6 -102.8 -162.8
H16 0.808 0.880 -1.497 495.0 500.0 -213.3
H17 -0.070 -1.722 -0.536 145.3 145.2 47.5
H18 0.948 -1.557 -1.761 102.3 -8.1 -84.6

C=CC[C@@H]1CCC=C[C@@H]1[N+](=O)[O-]

Energy above the relaxed shape: 502.0 kJ/mol

atom x y z Fx Fy Fz
C1 0.559 -1.536 -2.944 238.4 119.8 107.6
C2 1.257 -1.163 -1.805 -375.7 -337.0 -389.1
C3 0.793 -1.499 -0.487 116.4 120.1 397.1
C4 0.688 -0.029 0.229 -1570.0 -945.0 21.9
C5 0.018 -0.337 1.831 385.4 -491.2 -487.5
C6 0.067 0.868 2.503 88.1 383.4 153.2
C7 -0.415 1.994 1.693 -510.8 234.1 -250.7
C8 -0.849 2.005 0.341 463.8 -593.9 523.5
C9 -0.368 0.802 -0.521 -229.0 -97.0 580.5
N10 -1.714 0.112 -0.982 425.1 84.2 139.9
O11 -2.213 -0.738 -0.322 -114.0 -154.0 124.8
O12 -2.087 0.556 -2.002 -187.3 109.0 -302.6
H13 -0.411 -1.896 -2.807 -134.2 -72.8 -25.5
H14 1.019 -1.463 -3.959 -66.4 17.4 101.3
H15 2.172 -0.858 -2.057 361.6 143.3 9.2
H16 1.630 -2.086 0.185 -198.9 110.8 -173.5
H17 -0.218 -2.014 -0.399 144.5 57.4 -33.6
H18 1.447 0.384 0.332 1196.1 650.6 140.3
H19 0.832 -1.101 2.132 -143.5 97.3 18.0
H20 -0.934 -0.881 1.706 36.6 70.2 13.2
H21 -0.309 0.783 3.491 -120.7 45.2 85.0
H22 1.018 1.345 2.742 115.7 -107.0 2.8
H23 -0.921 2.825 2.250 111.0 -38.4 -24.7
H24 -1.270 2.720 -0.163 -223.8 407.0 -208.5
H25 0.016 1.243 -1.286 191.4 186.6 -522.8

O=C(O)NC(=O)Nc1ccco1

Energy above the relaxed shape: 33.7 kJ/mol

atom x y z Fx Fy Fz
O1 -0.756 -2.652 0.955 -98.4 49.0 93.7
C2 -1.530 -2.013 1.674 176.1 -9.9 -186.9
O3 -2.361 -2.554 2.546 -51.5 133.8 45.2
N4 -1.625 -0.648 1.639 -207.8 4.6 226.3
C5 -0.940 0.307 0.915 103.8 70.2 -61.3
O6 -1.163 1.490 1.118 8.8 -68.7 -26.5
N7 -0.014 -0.195 0.035 -120.4 -145.2 117.6
C8 0.732 0.602 -0.766 154.7 -103.8 -181.6
C9 0.861 1.914 -1.017 55.6 -21.5 8.2
C10 1.908 2.013 -1.989 19.8 177.3 -105.2
C11 2.295 0.791 -2.356 -147.2 -106.7 181.3
O12 1.581 -0.151 -1.586 -23.0 114.7 21.1
H13 -2.269 -3.485 2.493 22.2 -136.0 -11.5
H14 -2.279 -0.211 2.339 101.6 -67.9 -117.9
H15 0.083 -1.241 0.008 -6.8 132.4 -5.4
H16 0.354 2.674 -0.502 -42.5 73.4 32.8
H17 2.278 2.934 -2.470 -29.0 -61.4 51.7
H18 2.975 0.365 -3.020 84.1 -34.4 -81.7